Geometry, calculated (gas phase, Å, at the energy minimum)

CN(C)[C@H]1O[C@@H]1N, C4H10N2O

Rotational constants (GHz): 5.691, 1.694, 1.542

17
CN(C)[C@H]1O[C@@H]1N
O -1.37 0.06 -0.70
C -0.38 -0.54 0.18
H 2.10 1.67 0.42
N -0.92 -2.19 -1.61
H 0.91 1.50 2.42
H -0.61 1.80 1.55
H 1.90 0.49 -0.88
H -1.34 -2.16 -2.53
C 1.37 1.10 -0.15
C -0.45 -0.92 -1.22
H -1.62 -2.54 -0.96
H -0.83 -1.21 0.90
H -0.43 0.36 2.56
H 0.26 -0.51 -1.92
N 0.62 0.26 0.77
H 0.72 1.81 -0.69
C 0.09 1.02 1.88

CN(C)[C@H]1O[C@H]1S, C4H9NOS

Rotational constants (GHz): 3.557, 1.558, 1.294

16
CN(C)[C@H]1O[C@H]1S
C -0.45 -1.51 0.86
C -0.46 0.87 1.24
O 0.95 -0.79 -1.68
H 1.78 1.12 -2.09
C 0.86 -0.06 -0.46
H 1.77 -0.08 0.14
H -0.37 -2.27 0.09
H -0.42 1.83 0.74
C 0.87 0.63 -1.75
H -1.41 0.77 -1.60
H -1.42 0.78 1.76
S -0.58 1.37 -2.46
N -0.36 -0.19 0.25
H 0.34 0.82 1.99
H 0.34 -1.68 1.61
H -1.42 -1.61 1.36

CN(C)[C@H]1O[C@@H]1S, C4H9NOS

Rotational constants (GHz): 4.995, 1.186, 1.023

16
CN(C)[C@H]1O[C@@H]1S
H 0.29 0.03 -2.41
H 0.89 -1.20 0.29
C 1.25 0.84 1.05
S 2.17 0.27 2.45
H 2.93 1.37 2.57
H -1.66 -1.45 0.34
C 0.66 -0.14 0.14
N -0.57 0.17 -0.52
H -1.47 -0.08 -2.38
H -0.50 -1.48 -1.87
O 1.78 0.62 -0.26
C -1.68 -0.35 0.26
C -0.56 -0.38 -1.87
H 0.74 1.79 1.16
H -1.66 0.07 1.26
H -2.61 -0.07 -0.22

CN(C)[C@H]1O[C@H]1S(C)(=O)=O, C5H11NO3S

Rotational constants (GHz): 2.088, 0.859, 0.777

21
CN(C)[C@H]1O[C@H]1S(C)(=O)=O
N -0.19 -0.99 0.05
H 1.24 2.08 -2.31
H 1.58 -2.02 0.45
H 0.12 -2.84 1.06
H -0.34 1.91 1.93
H -1.67 -1.83 -1.15
H 2.18 1.54 -0.88
H -2.11 -0.29 -0.40
H -2.10 -1.79 0.57
O -1.31 1.95 -1.02
C 0.54 -2.24 0.24
C -1.60 -1.24 -0.24
C -0.08 -0.19 1.22
O 1.17 0.49 1.39
H 0.49 -2.82 -0.68
C 1.23 1.47 -1.41
S -0.03 2.18 -0.41
C 0.01 1.27 1.13
H 0.97 0.44 -1.62
O 0.36 3.51 -0.07
H -0.46 -0.61 2.15

CN(C)[C@H]1O[C@@H]1S(C)(=O)=O, C5H11NO3S

Rotational constants (GHz): 2.587, 0.641, 0.627

21
CN(C)[C@H]1O[C@@H]1S(C)(=O)=O
H -0.05 -1.66 -0.14
O -0.99 0.22 -0.40
N 0.03 -0.66 1.69
C -0.05 -0.67 0.30
C 0.11 0.64 2.33
C 0.12 1.11 -3.20
S 1.05 0.02 -2.16
H -2.00 -1.06 2.21
H -0.77 -1.65 3.34
H -0.93 0.89 -3.06
H 0.18 0.49 3.40
H 0.36 2.14 -2.94
O 2.42 0.42 -2.16
H 0.81 1.34 -0.16
H -1.01 -2.47 1.80
C -1.00 -1.50 2.29
H -0.77 1.26 2.12
C 0.40 0.42 -0.55
H 0.43 0.89 -4.22
O 0.67 -1.32 -2.48
H 1.00 1.16 2.01

CN(C)[C@H]1O[C@@H]1[S@@](C)=O, C5H11NO2S

Rotational constants (GHz): 3.221, 0.708, 0.680

20
CN(C)[C@H]1O[C@@H]1[S@@](C)=O
O 1.60 2.82 -1.10
H 0.14 -1.48 1.84
N 0.44 -1.64 -0.26
H -1.35 -2.75 0.07
C -0.70 3.34 0.10
H -1.66 2.87 0.30
H 0.82 0.97 0.81
H 1.31 -2.69 1.29
H -0.10 3.41 1.01
H 0.07 -3.69 -0.42
H -0.84 4.32 -0.34
O -1.10 0.28 0.12
C 0.92 -1.69 1.10
C 0.18 0.86 -0.06
H -0.35 -0.42 -1.74
C -0.46 -2.75 -0.57
C -0.08 -0.42 -0.69
H -0.77 -2.69 -1.61
S 0.20 2.34 -1.09
H 1.74 -0.99 1.24